# Effects of one substituent (computed, gas phase, 298.15 K, from a machine-learned potential, ±3 kJ/mol)

## Bond dissociation enthalpy

{"substituent": "phenyl", "molecule": "CN(C)c1cccc(-c2ccccc2)c1", "product": "CN(C)c1c[c]cc(-c2ccccc2)c1 + [H]", "bond_dissociation_enthalpy_kj_per_mol": 469.3}
{"substituent": "methyl", "molecule": "Cc1cccc(N(C)C)c1", "product": "Cc1c[c]cc(N(C)C)c1 + [H]", "bond_dissociation_enthalpy_kj_per_mol": 468.7}
{"substituent": "amino", "molecule": "CN(C)c1cccc(N)c1", "product": "CN(C)c1c[c]cc(N)c1 + [H]", "bond_dissociation_enthalpy_kj_per_mol": 469.0}
{"substituent": "hydroxy", "molecule": "CN(C)c1cccc(O)c1", "product": "CN(C)c1c[c]cc(O)c1 + [H]", "bond_dissociation_enthalpy_kj_per_mol": 469.7}
{"substituent": "ethynyl", "molecule": "C#Cc1cccc(N(C)C)c1", "product": "C#Cc1c[c]cc(N(C)C)c1 + [H]", "bond_dissociation_enthalpy_kj_per_mol": 470.5}
{"substituent": "H", "molecule": "CN(C)c1ccccc1", "product": "CN(C)c1c[c]ccc1 + [H]", "bond_dissociation_enthalpy_kj_per_mol": 469.0}
{"substituent": "fluoro", "molecule": "CN(C)c1cccc(F)c1", "product": "CN(C)c1c[c]cc(F)c1 + [H]", "bond_dissociation_enthalpy_kj_per_mol": 470.8}
{"substituent": "isopropyl", "molecule": "CC(C)c1cccc(N(C)C)c1", "product": "CC(C)c1c[c]cc(N(C)C)c1 + [H]", "bond_dissociation_enthalpy_kj_per_mol": 468.4}
{"substituent": "cyclopropyl", "molecule": "CN(C)c1cccc(C2CC2)c1", "product": "CN(C)c1c[c]cc(C2CC2)c1 + [H]", "bond_dissociation_enthalpy_kj_per_mol": 468.6}
{"substituent": "ethyl", "molecule": "CCc1cccc(N(C)C)c1", "product": "CCc1c[c]cc(N(C)C)c1 + [H]", "bond_dissociation_enthalpy_kj_per_mol": 468.7}
{"substituent": "acetyl", "molecule": "CC(=O)c1cccc(N(C)C)c1", "product": "CC(=O)c1c[c]cc(N(C)C)c1 + [H]", "bond_dissociation_enthalpy_kj_per_mol": 470.1}
{"substituent": "acetamido", "molecule": "CC(=O)Nc1cccc(N(C)C)c1", "product": "CC(=O)Nc1c[c]cc(N(C)C)c1 + [H]", "bond_dissociation_enthalpy_kj_per_mol": 470.2}
{"substituent": "nitro", "molecule": "CN(C)c1cccc([N+](=O)[O-])c1", "product": "CN(C)c1c[c]cc([N+](=O)[O-])c1 + [H]", "bond_dissociation_enthalpy_kj_per_mol": 472.4}
{"substituent": "bromo", "molecule": "CN(C)c1cccc(Br)c1", "product": "CN(C)c1c[c]cc(Br)c1 + [H]", "bond_dissociation_enthalpy_kj_per_mol": 469.6}
{"substituent": "acetoxy", "molecule": "CC(=O)Oc1cccc(N(C)C)c1", "product": "CC(=O)Oc1c[c]cc(N(C)C)c1 + [H]", "bond_dissociation_enthalpy_kj_per_mol": 470.5}
{"substituent": "dimethylamino", "molecule": "CN(C)c1cccc(N(C)C)c1", "product": "CN(C)c1c[c]cc(N(C)C)c1 + [H]", "bond_dissociation_enthalpy_kj_per_mol": 468.0}
{"substituent": "tert-butyl", "molecule": "CN(C)c1cccc(C(C)(C)C)c1", "product": "CN(C)c1c[c]cc(C(C)(C)C)c1 + [H]", "bond_dissociation_enthalpy_kj_per_mol": 468.2}
{"substituent": "hydroxymethyl", "molecule": "CN(C)c1cccc(CO)c1", "product": "CN(C)c1c[c]cc(CO)c1 + [H]", "bond_dissociation_enthalpy_kj_per_mol": 469.3}
{"substituent": "trifluoromethyl", "molecule": "CN(C)c1cccc(C(F)(F)F)c1", "product": "CN(C)c1c[c]cc(C(F)(F)F)c1 + [H]", "bond_dissociation_enthalpy_kj_per_mol": 471.8}
{"substituent": "chloro", "molecule": "CN(C)c1cccc(Cl)c1", "product": "CN(C)c1c[c]cc(Cl)c1 + [H]", "bond_dissociation_enthalpy_kj_per_mol": 470.2}

## Deprotonation enthalpy

{"substituent": "methoxy", "molecule": "COCC(O)CC(C)=O", "product": "COCC(O)[CH-]C(C)=O", "deprotonation_enthalpy_kj_per_mol": 1493.4}
{"substituent": "cyano", "molecule": "CC(=O)CC(O)CC#N", "product": "CC(=O)[CH-]C(O)CC#N", "deprotonation_enthalpy_kj_per_mol": 1452.6}
{"substituent": "carbamoyl", "molecule": "CC(=O)CC(O)CC(N)=O", "product": "CC(=O)[CH-]C(O)CC(N)=O", "deprotonation_enthalpy_kj_per_mol": 1455.0}
{"substituent": "ethynyl", "molecule": "C#CCC(O)CC(C)=O", "product": "C#CCC(O)[CH-]C(C)=O", "deprotonation_enthalpy_kj_per_mol": 1482.0}
{"substituent": "hydroperoxy", "molecule": "CC(=O)CC(O)COO", "product": "CC(=O)[CH-]C(O)COO", "deprotonation_enthalpy_kj_per_mol": 1444.2}
{"substituent": "methylsulfonyl", "molecule": "CC(=O)CC(O)CS(C)(=O)=O", "product": "CC(=O)[CH-]C(O)CS(C)(=O)=O", "deprotonation_enthalpy_kj_per_mol": 1446.4}
{"substituent": "amino", "molecule": "CC(=O)CC(O)CN", "product": "CC(=O)[CH-]C(O)CN", "deprotonation_enthalpy_kj_per_mol": 1475.3}
{"substituent": "formyl", "molecule": "CC(=O)CC(O)CC=O", "product": "CC(=O)[CH-]C(O)CC=O", "deprotonation_enthalpy_kj_per_mol": 1466.3}
{"substituent": "mercapto", "molecule": "CC(=O)CC(O)CS", "product": "CC(=O)[CH-]C(O)CS", "deprotonation_enthalpy_kj_per_mol": 1467.1}
{"substituent": "acetamido", "molecule": "CC(=O)CC(O)CNC(C)=O", "product": "CC(=O)[CH-]C(O)CNC(C)=O", "deprotonation_enthalpy_kj_per_mol": 1461.3}
{"substituent": "methylthio", "molecule": "CSCC(O)CC(C)=O", "product": "CSCC(O)[CH-]C(C)=O", "deprotonation_enthalpy_kj_per_mol": 1475.2}
{"substituent": "bromo", "molecule": "CC(=O)CC(O)CBr", "product": "CC(=O)[CH-]C(O)CBr", "deprotonation_enthalpy_kj_per_mol": 1464.6}
{"substituent": "methoxycarbonyl", "molecule": "COC(=O)CC(O)CC(C)=O", "product": "COC(=O)CC(O)[CH-]C(C)=O", "deprotonation_enthalpy_kj_per_mol": 1478.8}
{"substituent": "methyl", "molecule": "CCC(O)CC(C)=O", "product": "CCC(O)[CH-]C(C)=O", "deprotonation_enthalpy_kj_per_mol": 1494.5}
{"substituent": "tert-butyl", "molecule": "CC(=O)CC(O)CC(C)(C)C", "product": "CC(=O)[CH-]C(O)CC(C)(C)C", "deprotonation_enthalpy_kj_per_mol": 1488.1}
{"substituent": "ethyl", "molecule": "CCCC(O)CC(C)=O", "product": "CCCC(O)[CH-]C(C)=O", "deprotonation_enthalpy_kj_per_mol": 1493.4}
{"substituent": "hydroxymethyl", "molecule": "CC(=O)CC(O)CCO", "product": "CC(=O)[CH-]C(O)CCO", "deprotonation_enthalpy_kj_per_mol": 1467.2}
{"substituent": "carboxy", "molecule": "CC(=O)CC(O)CC(=O)O", "product": "CC(=O)[CH-]C(O)CC(=O)O", "deprotonation_enthalpy_kj_per_mol": 1427.7}
{"substituent": "acetoxy", "molecule": "CC(=O)CC(O)COC(C)=O", "product": "CC(=O)[CH-]C(O)COC(C)=O", "deprotonation_enthalpy_kj_per_mol": 1472.7}
{"substituent": "H", "molecule": "CC(=O)CC(C)O", "product": "CC(=O)[CH-]C(C)O", "deprotonation_enthalpy_kj_per_mol": 1497.2}

## Proton affinity

{"substituent": "methyl", "molecule": "CCOC(=O)c1cccc(-c2ccccc2)c1", "product": "CCOC(=[OH+])c1cccc(-c2ccccc2)c1", "proton_affinity_kj_per_mol": 865.0}
{"substituent": "aminomethyl", "molecule": "NCCOC(=O)c1cccc(-c2ccccc2)c1", "product": "NCCOC(=[OH+])c1cccc(-c2ccccc2)c1", "proton_affinity_kj_per_mol": 878.3}
{"substituent": "hydroxy", "molecule": "O=C(OCO)c1cccc(-c2ccccc2)c1", "product": "OCOC(=[OH+])c1cccc(-c2ccccc2)c1", "proton_affinity_kj_per_mol": 854.9}
{"substituent": "ethynyl", "molecule": "C#CCOC(=O)c1cccc(-c2ccccc2)c1", "product": "C#CCOC(=[OH+])c1cccc(-c2ccccc2)c1", "proton_affinity_kj_per_mol": 852.2}
{"substituent": "amino", "molecule": "NCOC(=O)c1cccc(-c2ccccc2)c1", "product": "NCOC(=[OH+])c1cccc(-c2ccccc2)c1", "proton_affinity_kj_per_mol": 881.8}
{"substituent": "hydroxymethyl", "molecule": "O=C(OCCO)c1cccc(-c2ccccc2)c1", "product": "OCCOC(=[OH+])c1cccc(-c2ccccc2)c1", "proton_affinity_kj_per_mol": 867.1}
{"substituent": "cyano", "molecule": "N#CCOC(=O)c1cccc(-c2ccccc2)c1", "product": "N#CCOC(=[OH+])c1cccc(-c2ccccc2)c1", "proton_affinity_kj_per_mol": 817.1}
{"substituent": "bromo", "molecule": "O=C(OCBr)c1cccc(-c2ccccc2)c1", "product": "[OH+]=C(OCBr)c1cccc(-c2ccccc2)c1", "proton_affinity_kj_per_mol": 833.9}
{"substituent": "chloro", "molecule": "O=C(OCCl)c1cccc(-c2ccccc2)c1", "product": "[OH+]=C(OCCl)c1cccc(-c2ccccc2)c1", "proton_affinity_kj_per_mol": 833.2}
{"substituent": "formyl", "molecule": "O=CCOC(=O)c1cccc(-c2ccccc2)c1", "product": "O=CCOC(=[OH+])c1cccc(-c2ccccc2)c1", "proton_affinity_kj_per_mol": 852.3}
{"substituent": "mercapto", "molecule": "O=C(OCS)c1cccc(-c2ccccc2)c1", "product": "[OH+]=C(OCS)c1cccc(-c2ccccc2)c1", "proton_affinity_kj_per_mol": 848.3}
{"substituent": "methylthio", "molecule": "CSCOC(=O)c1cccc(-c2ccccc2)c1", "product": "CSCOC(=[OH+])c1cccc(-c2ccccc2)c1", "proton_affinity_kj_per_mol": 871.7}
{"substituent": "fluoro", "molecule": "O=C(OCF)c1cccc(-c2ccccc2)c1", "product": "[OH+]=C(OCF)c1cccc(-c2ccccc2)c1", "proton_affinity_kj_per_mol": 830.2}
{"substituent": "methoxy", "molecule": "COCOC(=O)c1cccc(-c2ccccc2)c1", "product": "COCOC(=[OH+])c1cccc(-c2ccccc2)c1", "proton_affinity_kj_per_mol": 878.7}
{"substituent": "ethyl", "molecule": "CCCOC(=O)c1cccc(-c2ccccc2)c1", "product": "CCCOC(=[OH+])c1cccc(-c2ccccc2)c1", "proton_affinity_kj_per_mol": 867.9}
{"substituent": "H", "molecule": "COC(=O)c1cccc(-c2ccccc2)c1", "product": "COC(=[OH+])c1cccc(-c2ccccc2)c1", "proton_affinity_kj_per_mol": 855.8}
{"substituent": "vinyl", "molecule": "C=CCOC(=O)c1cccc(-c2ccccc2)c1", "product": "C=CCOC(=[OH+])c1cccc(-c2ccccc2)c1", "proton_affinity_kj_per_mol": 866.9}